Vibrations (computed, isolated molecules, harmonic)

CCOc1ccnc(SCc2cc3ncncc3o2)n1, C13H12N4O2S:

Vibrational wavenumbers, cm⁻¹: 18, 30, 35, 74, 85, 99, 121, 137, 182, 213, 223, 237, 258, 263, 317, 336, 388, 418, 432, 447, 467, 488, 561, 614, 620, 635, 641, 675, 693, 730, 784, 788, 792, 821, 835, 841, 850, 890, 906, 914, 930, 967, 991, 992, 1000, 1004, 1076, 1100, 1120, 1143, 1153, 1172, 1186, 1212, 1231, 1238, 1252, 1256, 1305, 1312, 1328, 1356, 1366, 1377, 1399, 1430, 1433, 1448, 1486, 1492, 1494, 1505, 1525, 1604, 1606, 1619, 1637, 1646, 3053, 3059, 3060, 3107, 3120, 3133, 3143, 3185, 3188, 3197, 3234, 3274
Zero-point energy: 151.5 kcal/mol
Entropy at 298.15 K (vibrations below 60 cm^-1 counted as 60): 555.2 J/(mol K)
Rotational constants (GHz): 0.483, 0.240, 0.191

CC(C)[C@@H](O)/C=C\C(=O)CF, C8H13FO2:

Vibrational wavenumbers, cm⁻¹: 31, 57, 79, 97, 140, 176, 207, 216, 232, 293, 318, 360, 388, 434, 483, 494, 515, 577, 619, 684, 771, 832, 890, 936, 948, 975, 1011, 1026, 1047, 1091, 1101, 1137, 1163, 1205, 1219, 1242, 1270, 1284, 1328, 1354, 1377, 1390, 1406, 1419, 1432, 1456, 1482, 1496, 1497, 1512, 1522, 1655, 1729, 2994, 3022, 3030, 3034, 3071, 3100, 3104, 3116, 3130, 3146, 3151, 3208, 3755
Zero-point energy: 126.5 kcal/mol
Entropy at 298.15 K (vibrations below 60 cm^-1 counted as 60): 460.7 J/(mol K)
Rotational constants (GHz): 2.308, 0.505, 0.452

C=CC(=C)/C=C/c1ccc([N+](=O)[O-])cc1, C12H11NO2:

Vibrational wavenumbers, cm⁻¹: 18, 42, 55, 61, 108, 143, 167, 205, 235, 282, 315, 330, 403, 416, 453, 477, 506, 536, 604, 641, 669, 694, 709, 755, 767, 827, 843, 845, 858, 883, 892, 918, 948, 980, 992, 995, 997, 1022, 1032, 1088, 1123, 1134, 1202, 1231, 1288, 1300, 1323, 1338, 1348, 1354, 1384, 1433, 1449, 1470, 1535, 1580, 1637, 1646, 1650, 1677, 1682, 3148, 3150, 3156, 3160, 3165, 3188, 3203, 3234, 3236, 3244, 3247
Zero-point energy: 126.7 kcal/mol
Entropy at 298.15 K (vibrations below 60 cm^-1 counted as 60): 493.4 J/(mol K)
Rotational constants (GHz): 2.251, 0.206, 0.190

C=CC(=C)/C=C\c1ccc([N+](=O)[O-])cc1, C12H11NO2:

Vibrational wavenumbers, cm⁻¹: 25, 32, 53, 71, 118, 148, 156, 214, 262, 282, 337, 347, 416, 423, 462, 498, 527, 564, 597, 635, 643, 706, 728, 759, 774, 784, 797, 851, 865, 871, 906, 927, 935, 972, 986, 997, 999, 1017, 1034, 1058, 1123, 1133, 1195, 1201, 1248, 1307, 1322, 1330, 1343, 1385, 1416, 1431, 1456, 1467, 1534, 1580, 1636, 1645, 1649, 1679, 1689, 3142, 3147, 3151, 3162, 3163, 3188, 3203, 3235, 3235, 3243, 3246
Zero-point energy: 126.7 kcal/mol
Entropy at 298.15 K (vibrations below 60 cm^-1 counted as 60): 488.3 J/(mol K)
Rotational constants (GHz): 1.425, 0.285, 0.260

CNc1cc(NC(=O)C2CC2)cc(C(=O)Oc2cnccn2)c1, C16H16N4O3:

Vibrational wavenumbers, cm⁻¹: 16, 21, 38, 41, 43, 62, 76, 94, 110, 131, 153, 184, 196, 217, 240, 255, 258, 270, 304, 314, 378, 399, 420, 428, 466, 491, 513, 535, 543, 598, 612, 622, 625, 656, 691, 706, 750, 758, 769, 798, 806, 838, 852, 862, 876, 884, 900, 908, 924, 939, 950, 980, 988, 1002, 1006, 1031, 1064, 1080, 1096, 1110, 1117, 1120, 1126, 1156, 1182, 1186, 1190, 1212, 1215, 1226, 1243, 1251, 1279, 1288, 1322, 1344, 1403, 1419, 1435, 1452, 1460, 1464, 1491, 1499, 1504, 1507, 1530, 1556, 1581, 1591, 1625, 1652, 1660, 1747, 1794, 3004, 3082, 3141, 3155, 3157, 3177, 3188, 3194, 3203, 3206, 3231, 3239, 3249, 3261, 3634, 3636
Zero-point energy: 192.2 kcal/mol
Entropy at 298.15 K (vibrations below 60 cm^-1 counted as 60): 633.8 J/(mol K)
Rotational constants (GHz): 0.535, 0.099, 0.086

N=C(CCO)OCCCO, C6H13NO3:

Vibrational wavenumbers, cm⁻¹: 53, 81, 116, 141, 173, 198, 212, 258, 307, 345, 396, 433, 470, 514, 628, 688, 707, 794, 855, 865, 893, 904, 946, 966, 1008, 1062, 1098, 1108, 1124, 1140, 1145, 1216, 1248, 1255, 1282, 1339, 1358, 1359, 1380, 1398, 1416, 1449, 1456, 1461, 1473, 1489, 1502, 1514, 1530, 1697, 3037, 3038, 3048, 3052, 3070, 3079, 3098, 3101, 3119, 3131, 3523, 3669, 3762
Zero-point energy: 126.1 kcal/mol
Entropy at 298.15 K (vibrations below 60 cm^-1 counted as 60): 425.6 J/(mol K)
Rotational constants (GHz): 1.827, 1.068, 0.845